Conformers (computed, gas phase, atoms numbered as in the SMILES, hydrogens last, from a machine-learned potential, ±0.4 kJ/mol)

C[Si](C)(C)NC(=O)N1[C@H](Br)S[C@@]2(N)CNCS[C@H]12:

| conformer | shape | relative energy (kJ/mol) |
| --- | --- | --- |
| 1 | C1-Si2-N5-C6 178°; Si2-N5-C6-O7 3°; N5-C6-N8-C9 -166°; S11-C12-N13-H30 -76°; S11 on C12 equatorial; N13 on C12 axial; N8 on C18 equatorial | 0.00 |
| 2 | C1-Si2-N5-C6 -63°; Si2-N5-C6-O7 3°; N5-C6-N8-C9 -168°; S11-C12-N13-H30 -142°; S11 on C12 equatorial; N13 on C12 axial; N8 on C18 equatorial | 0.80 |
| 3 | C1-Si2-N5-C6 -178°; Si2-N5-C6-O7 -2°; N5-C6-N8-C9 37°; S11-C12-N13-H30 -142°; S11 on C12 equatorial; N13 on C12 axial; N8 on C18 equatorial | 5.49 |
| 4 | C1-Si2-N5-C6 62°; Si2-N5-C6-O7 -1°; N5-C6-N8-C9 38°; S11-C12-N13-H30 -94°; S11 on C12 equatorial; N13 on C12 axial; N8 on C18 equatorial | 6.90 |
| 5 | C1-Si2-N5-C6 -64°; Si2-N5-C6-O7 4°; N5-C6-N8-C9 -167°; S11-C12-N13-H30 -58°; S11 on C12 equatorial; N13 on C12 axial; N8 on C18 equatorial | 14.54 |

C[Si](C)(C)NC(=O)c1cc(/C=N/O)ncn1:

| conformer | shape | relative energy (kJ/mol) |
| --- | --- | --- |
| 1 | C1-Si2-N5-C6 -61°; Si2-N5-C6-O7 0°; N5-C6-C8-C9 -180°; C9-C10-C11-N12 0°; C11-N12-O13-H29 180°; hydrogen bond N5-H···N16 2.20 Å | 0.00 |
| 2 | C1-Si2-N5-C6 61°; Si2-N5-C6-O7 1°; N5-C6-C8-C9 -180°; C9-C10-C11-N12 -178°; C11-N12-O13-H29 -180°; hydrogen bond N5-H···N16 2.20 Å | 12.45 |
| 3 | C1-Si2-N5-C6 -63°; Si2-N5-C6-O7 -179°; N5-C6-C8-C9 179°; C9-C10-C11-N12 0°; C11-N12-O13-H29 180° | 21.69 |

C[Si](C)(C)NC(=O)c1cc(/C=N\O)ncn1:

| conformer | shape | relative energy (kJ/mol) |
| --- | --- | --- |
| 1 | C1-Si2-N5-C6 -180°; Si2-N5-C6-O7 0°; N5-C6-C8-C9 180°; C9-C10-C11-N12 180°; C11-N12-O13-H29 0°; hydrogen bond N5-H···N16 2.20 Å; hydrogen bond O13-H···N14 1.76 Å | 0.00 |
| 2 | C1-Si2-N5-C6 180°; Si2-N5-C6-O7 0°; N5-C6-C8-C9 -180°; C9-C10-C11-N12 -2°; C11-N12-O13-H29 -179°; hydrogen bond N5-H···N16 2.19 Å | 2.52 |
| 3 | C1-Si2-N5-C6 -180°; Si2-N5-C6-O7 0°; N5-C6-C8-C9 180°; C9-C10-C11-N12 -167°; C11-N12-O13-H29 178°; hydrogen bond N5-H···N16 2.20 Å | 19.86 |

C[Si](C)(C)NC(=O)c1ncnc(C#N)c1F:

| conformer | shape | relative energy (kJ/mol) |
| --- | --- | --- |
| 1 | C1-Si2-N5-C6 180°; Si2-N5-C6-O7 0°; N5-C6-C8-N9 0° | 0.00 |
| 2 | C1-Si2-N5-C6 -62°; Si2-N5-C6-O7 0°; N5-C6-C8-N9 -180° | 19.32 |
| 3 | C1-Si2-N5-C6 88°; Si2-N5-C6-O7 175°; N5-C6-C8-N9 -58° | 20.67 |
| 4 | C1-Si2-N5-C6 -86°; Si2-N5-C6-O7 -176°; N5-C6-C8-N9 53° | 20.71 |

C[Si](C)(C)NC(=O)c1nsc(N)n1:

| conformer | shape | relative energy (kJ/mol) |
| --- | --- | --- |
| 1 | C1-Si2-N5-C6 -61°; Si2-N5-C6-O7 0°; N5-C6-C8-N9 0°; S10-C11-N12-H24 -167° | 0.00 |
| 2 | C1-Si2-N5-C6 -179°; Si2-N5-C6-O7 -1°; N5-C6-C8-N9 -179°; S10-C11-N12-H24 -25°; hydrogen bond N5-H···N13 2.23 Å | 2.31 |
| 3 | C1-Si2-N5-C6 -89°; Si2-N5-C6-O7 -169°; N5-C6-C8-N9 43°; S10-C11-N12-H24 166° | 19.82 |
| 4 | C1-Si2-N5-C6 -90°; Si2-N5-C6-O7 -170°; N5-C6-C8-N9 -126°; S10-C11-N12-H24 167° | 25.41 |
| 5 | C1-Si2-N5-C6 -90°; Si2-N5-C6-O7 -168°; N5-C6-C8-N9 -138°; S10-C11-N12-H24 23° | 25.67 |

C[Si](C)(C)N[C@]12CCC[C@]13NCS[C@@]3(NO)C2:

| conformer | shape | relative energy (kJ/mol) |
| --- | --- | --- |
| 1 | C1-Si2-N5-C6 161°; Si2-N5-C6-C7 47°; S13-C14-N15-O16 66°; C14-N15-O16-H38 -55° | 0.00 |
| 2 | C1-Si2-N5-C6 35°; Si2-N5-C6-C7 49°; S13-C14-N15-O16 66°; C14-N15-O16-H38 -54° | 5.11 |
| 3 | C1-Si2-N5-C6 -33°; Si2-N5-C6-C7 -48°; S13-C14-N15-O16 68°; C14-N15-O16-H38 -54° | 10.18 |